# Computed molecules in contact (gas phase, best geometry found, against the relaxed molecules far apart, from a machine-learned potential, ±0.004 eV)

pair	energy gained on contact (eV)
CSCN=C=N with c1cnc[nH]1	0.290